# Enthalpies of homolysis (calculated, gas phase, 298.15 K, ±0.6 kcal/mol)

## O=C(O)CNC(=O)NCF

bond	radicals formed	enthalpy of homolysis (kcal/mol)
O-H	[O]C(=O)CNC(=O)NCF + hydrogen atom, [H]	111.5
C-O	O=[C]CNC(=O)NCF + hydroxyl radical, [OH]	111.2
C-F	[CH2]NC(=O)NCC(=O)O + fluorine atom, [F]	110.5
N-H	O=C(O)C[N]C(=O)NCF + hydrogen atom, [H]	105.8
N-H	O=C(O)CNC(=O)[N]CF + hydrogen atom, [H]	105.2
C-H	O=C(O)CNC(=O)N[CH]F + hydrogen atom, [H]	99.7
C-N	[NH]C(=O)NCC(=O)O + [CH2]F	97.4
C-N	[NH]CC(=O)O + O=[C]NCF	96.1
C-N	O=[C]NCC(=O)O + [NH]CF	94.9
C-N	[CH2]C(=O)O + [NH]C(=O)NCF	88.4
C-C	O=[C]O + [CH2]NC(=O)NCF	87.1
C-H	O=C(O)[CH]NC(=O)NCF + hydrogen atom, [H]	83.7

## O=C(O)CNC(=O)NCc1ccccc1

bond	radicals formed	enthalpy of homolysis (kcal/mol)
C-H	O=C(O)CNC(=O)NCc1cc[c]cc1 + hydrogen atom, [H]	113.3
C-H	O=C(O)CNC(=O)NCc1c[c]ccc1 + hydrogen atom, [H]	113.1
C-H	O=C(O)CNC(=O)NCc1[c]cccc1 + hydrogen atom, [H]	112.8
O-H	[O]C(=O)CNC(=O)NCc1ccccc1 + hydrogen atom, [H]	110.7
C-O	O=[C]CNC(=O)NCc1ccccc1 + hydroxyl radical, [OH]	110.0
N-H	O=C(O)C[N]C(=O)NCc1ccccc1 + hydrogen atom, [H]	103.2
N-H	O=C(O)CNC(=O)[N]Cc1ccccc1 + hydrogen atom, [H]	102.8
C-C	[CH2]NC(=O)NCC(=O)O + phenyl radical, [c]1ccccc1	96.7
C-N	O=[C]NCC(=O)O + [NH]Cc1ccccc1	95.6
C-N	[NH]CC(=O)O + O=[C]NCc1ccccc1	94.8
C-C	O=[C]O + [CH2]NC(=O)NCc1ccccc1	87.1
C-N	[CH2]C(=O)O + [NH]C(=O)NCc1ccccc1	87.0
C-H	O=C(O)CNC(=O)N[CH]c1ccccc1 + hydrogen atom, [H]	84.9
C-H	O=C(O)[CH]NC(=O)NCc1ccccc1 + hydrogen atom, [H]	82.7
C-N	[NH]C(=O)NCC(=O)O + benzyl radical, [CH2]c1ccccc1	79.4

## O=C(O)CNC(=O)NOC(F)(F)F

bond	radicals formed	enthalpy of homolysis (kcal/mol)
C-F	O=C(O)CNC(=O)NO[C](F)F + fluorine atom, [F]	128.9
O-H	[O]C(=O)CNC(=O)NOC(F)(F)F + hydrogen atom, [H]	111.9
C-O	O=[C]CNC(=O)NOC(F)(F)F + hydroxyl radical, [OH]	111.2
N-H	O=C(O)C[N]C(=O)NOC(F)(F)F + hydrogen atom, [H]	110.1
C-N	[NH]CC(=O)O + O=[C]NOC(F)(F)F	98.5
C-N	[CH2]C(=O)O + [NH]C(=O)NOC(F)(F)F	92.8
N-H	O=C(O)CNC(=O)[N]OC(F)(F)F + hydrogen atom, [H]	92.2
C-C	O=[C]O + [CH2]NC(=O)NOC(F)(F)F	86.6
C-H	O=C(O)[CH]NC(=O)NOC(F)(F)F + hydrogen atom, [H]	85.1
C-N	O=[C]NCC(=O)O + [NH]OC(F)(F)F	80.3
C-O	[O]NC(=O)NCC(=O)O + F[C](F)F	71.0
N-O	[NH]C(=O)NCC(=O)O + [O]C(F)(F)F	67.5

## O=C(O)CNC(=O)Nc1ccc(C(F)(F)F)cc1

bond	radicals formed	enthalpy of homolysis (kcal/mol)
C-F	O=C(O)CNC(=O)Nc1ccc([C](F)F)cc1 + fluorine atom, [F]	119.7
C-H	O=C(O)CNC(=O)Nc1c[c]c(C(F)(F)F)cc1 + hydrogen atom, [H]	114.2
C-H	O=C(O)CNC(=O)Nc1[c]cc(C(F)(F)F)cc1 + hydrogen atom, [H]	113.5
C-C	O=C(O)CNC(=O)Nc1cc[c]cc1 + F[C](F)F	112.0
O-H	[O]C(=O)CNC(=O)Nc1ccc(C(F)(F)F)cc1 + hydrogen atom, [H]	111.7
C-O	O=[C]CNC(=O)Nc1ccc(C(F)(F)F)cc1 + hydroxyl radical, [OH]	110.5
C-N	[NH]C(=O)NCC(=O)O + FC(F)(F)c1cc[c]cc1	106.6
N-H	O=C(O)C[N]C(=O)Nc1ccc(C(F)(F)F)cc1 + hydrogen atom, [H]	103.7
C-N	[NH]CC(=O)O + O=[C]Nc1ccc(C(F)(F)F)cc1	94.9
N-H	O=C(O)CNC(=O)[N]c1ccc(C(F)(F)F)cc1 + hydrogen atom, [H]	93.8
C-C	O=[C]O + [CH2]NC(=O)Nc1ccc(C(F)(F)F)cc1	86.8
C-N	[CH2]C(=O)O + [NH]C(=O)Nc1ccc(C(F)(F)F)cc1	86.6
C-H	O=C(O)[CH]NC(=O)Nc1ccc(C(F)(F)F)cc1 + hydrogen atom, [H]	83.5
C-N	O=[C]NCC(=O)O + [NH]c1ccc(C(F)(F)F)cc1	83.3

## O=C(O)CNC(=O)Nc1ccco1

bond	radicals formed	enthalpy of homolysis (kcal/mol)
C-H	O=C(O)CNC(=O)Nc1[c]cco1 + hydrogen atom, [H]	120.7
C-H	O=C(O)CNC(=O)Nc1c[c]co1 + hydrogen atom, [H]	119.9
C-H	O=C(O)CNC(=O)Nc1cc[c]o1 + hydrogen atom, [H]	119.1
C-N	[NH]C(=O)NCC(=O)O + [c]1ccco1	113.6
O-H	[O]C(=O)CNC(=O)Nc1ccco1 + hydrogen atom, [H]	111.1
C-O	O=[C]CNC(=O)Nc1ccco1 + hydroxyl radical, [OH]	110.8
N-H	O=C(O)C[N]C(=O)Nc1ccco1 + hydrogen atom, [H]	102.0
C-N	[NH]CC(=O)O + O=[C]Nc1ccco1	95.8
C-C	O=[C]O + [CH2]NC(=O)Nc1ccco1	86.2
C-N	[CH2]C(=O)O + [NH]C(=O)Nc1ccco1	85.4
C-H	O=C(O)[CH]NC(=O)Nc1ccco1 + hydrogen atom, [H]	83.6
N-H	O=C(O)CNC(=O)[N]c1ccco1 + hydrogen atom, [H]	80.4
C-N	O=[C]NCC(=O)O + [NH]c1ccco1	70.6

## O=C(O)NC(=O)NCCO

bond	radicals formed	enthalpy of homolysis (kcal/mol)
N-H	O=C(O)[N]C(=O)NCCO + hydrogen atom, [H]	116.5
O-H	[O]C(=O)NC(=O)NCCO + hydrogen atom, [H]	113.7
C-O	O=[C]NC(=O)NCCO + hydroxyl radical, [OH]	111.1
N-H	O=C(O)NC(=O)[N]CCO + hydrogen atom, [H]	109.0
C-N	O=[C]O + [NH]C(=O)NCCO	107.0
O-H	[O]CCNC(=O)NC(=O)O + hydrogen atom, [H]	106.3
C-N	[NH]C(=O)O + O=[C]NCCO	106.0
C-N	O=[C]NC(=O)O + [NH]CCO	102.9
C-N	[NH]C(=O)NC(=O)O + [CH2]CO	99.7
C-O	[CH2]CNC(=O)NC(=O)O + hydroxyl radical, [OH]	96.6
C-H	O=C(O)NC(=O)N[CH]CO + hydrogen atom, [H]	94.4
C-H	O=C(O)NC(=O)NC[CH]O + hydrogen atom, [H]	93.0
C-C	[CH2]NC(=O)NC(=O)O + [CH2]O	82.3